Geometry and vibrations of C/C=N\C(=O)COC, C5H9NO2 (calculated, isolated molecules, Å, at the energy minimum)

Harmonic vibrations (cm^-1): 42, 53, 123, 140, 166, 188, 240, 309, 394, 485, 522, 623, 677, 831, 896, 925, 972, 1042, 1090, 1134, 1154, 1183, 1196, 1244, 1318, 1396, 1408, 1429, 1462, 1481, 1485, 1488, 1498, 1522, 1728, 1779, 3001, 3009, 3044, 3075, 3095, 3108, 3111, 3152, 3153
Zero-point energy: 3.804 eV
Entropy at 298.15 K (vibrations below 60 cm^-1 counted as 60): 399.1 J/(mol K)
Rotational constants (GHz): 4.986, 1.078, 1.058

17
C/C=N\C(=O)COC
C 0.9164 -2.2850 1.3170
C 0.5724 -2.3006 -0.1379
N -0.0056 -1.3863 -0.8046
C -0.4408 -0.2069 -0.1793
O -1.4097 -0.1553 0.5373
C 0.3858 1.0023 -0.5894
O -0.0061 2.1873 0.0260
C -1.1887 2.7286 -0.5352
H 0.3595 -3.0731 1.8248
H 0.6776 -1.3363 1.7898
H 1.9759 -2.5068 1.4445
H 0.8478 -3.1973 -0.6893
H 1.4215 0.8058 -0.3043
H 0.3576 1.0740 -1.6836
H -1.3856 3.6582 -0.0107
H -2.0336 2.0530 -0.4058
H -1.0443 2.9384 -1.5993